Conformers of C[C@@H](c1ccccc1)C1([C@@H](O)[C@@]2(CO)S[C@H](NN)C[C@@H]2Br)CCC1, calculated (gas phase, atoms numbered as in the SMILES, hydrogens last, machine-learned potential, ±0.004 eV)

| conformer | shape | relative energy (eV) |
| --- | --- | --- |
| 1 | C1-C2-C3-C4 -140°; C1-C2-C9-C10 72°; C2-C9-C10-O11 78°; C9-C10-O11-H35 53°; C9-C10-C12-C13 -166° | 0.000 |
| 2 | C1-C2-C3-C4 -138°; C1-C2-C9-C10 -77°; C2-C9-C10-O11 55°; C9-C10-O11-H35 83°; C9-C10-C12-C13 -63°; hydrogen bond O11-H···O14 1.90 Å | 0.013 |
| 3 | C1-C2-C3-C4 86°; C1-C2-C9-C10 150°; C2-C9-C10-O11 -62°; C9-C10-O11-H35 -180°; C9-C10-C12-C13 167°; hydrogen bond O11-H···O14 1.92 Å | 0.039 |
| 4 | C1-C2-C3-C4 -141°; C1-C2-C9-C10 -72°; C2-C9-C10-O11 70°; C9-C10-O11-H35 -170°; C9-C10-C12-C13 61° | 0.040 |
| 5 | C1-C2-C3-C4 55°; C1-C2-C9-C10 92°; C2-C9-C10-O11 -178°; C9-C10-O11-H35 -171°; C9-C10-C12-C13 75° | 0.067 |